## Bond dissociation enthalpies, calculated (isolated molecules, 298.15 K, ±0.02 eV)

### COc1cscc1O

| bond | radicals formed | bond dissociation enthalpy (eV) |
| --- | --- | --- |
| C-H | COc1cs[c]c1O + [H] (hydrogen atom) | 5.185 |
| C-H | COc1[c]scc1O + [H] (hydrogen atom) | 5.142 |
| C-O | COc1[c]csc1 + [OH] (hydroxyl radical) | 4.917 |
| C-O | C[O] (methoxy radical) + Oc1[c]csc1 | 4.531 |
| C-H | [CH2]Oc1cscc1O + [H] (hydrogen atom) | 4.273 |
| O-H | COc1cscc1[O] + [H] (hydrogen atom) | 3.628 |
| C-O | [CH3] (methyl radical) + [O]c1cscc1O | 2.470 |

### CC(C)(C)c1ccc(C2CC2)nn1

| bond | radicals formed | bond dissociation enthalpy (eV) |
| --- | --- | --- |
| C-C | CC(C)(C)c1cc[c]nn1 + [CH]1CC1 | 4.872 |
| C-H | CC(C)(C)c1c[c]c(C2CC2)nn1 + [H] (hydrogen atom) | 4.795 |
| C-H | CC(C)(C)c1[c]cc(C2CC2)nn1 + [H] (hydrogen atom) | 4.761 |
| C-H | CC(C)(C)c1ccc(C2[CH]C2)nn1 + [H] (hydrogen atom) | 4.721 |
| C-H | [CH2]C(C)(C)c1ccc(C2CC2)nn1 + [H] (hydrogen atom) | 4.437 |
| C-H | CC(C)(C)c1ccc([C]2CC2)nn1 + [H] (hydrogen atom) | 4.407 |
| C-C | C[C](C)C (tert-butyl radical) + [c]1ccc(C2CC2)nn1 | 4.240 |
| C-C | [CH3] (methyl radical) + C[C](C)c1ccc(C2CC2)nn1 | 3.308 |

### CC(=O)NCCCCCF

| bond | radicals formed | bond dissociation enthalpy (eV) |
| --- | --- | --- |
| C-F | [CH2]CCCCNC(C)=O + [F] (fluorine atom) | 4.908 |
| N-H | CC(=O)[N]CCCCCF + [H] (hydrogen atom) | 4.650 |
| C-H | CC(=O)NCCC[CH]CF + [H] (hydrogen atom) | 4.329 |
| C-H | [CH2]C(=O)NCCCCCF + [H] (hydrogen atom) | 4.324 |
| C-H | CC(=O)NCCCC[CH]F + [H] (hydrogen atom) | 4.316 |
| C-H | CC(=O)NC[CH]CCCF + [H] (hydrogen atom) | 4.272 |
| C-H | CC(=O)NCC[CH]CCF + [H] (hydrogen atom) | 4.211 |
| C-N | C[C]=O (acetyl radical) + [NH]CCCCCF | 4.166 |
| C-N | CC([NH])=O + [CH2]CCCCF | 4.156 |
| C-C | [CH2]CCCNC(C)=O + [CH2]F | 3.986 |
| C-H | CC(=O)N[CH]CCCCF + [H] (hydrogen atom) | 3.975 |
| C-C | [CH2]CCNC(C)=O + [CH2]CF | 3.907 |
| C-C | [CH2]CNC(C)=O + [CH2]CCF | 3.902 |
| C-C | [CH3] (methyl radical) + O=[C]NCCCCCF | 3.834 |
| C-C | [CH2]NC(C)=O + [CH2]CCCF | 3.610 |

### CCC1C2C=CC=CC21

| bond | radicals formed | bond dissociation enthalpy (eV) |
| --- | --- | --- |
| C-H | CCC1C2C=[C]C=CC21 + [H] (hydrogen atom) | 4.849 |
| C-H | CCC1C2[C]=CC=CC21 + [H] (hydrogen atom) | 4.757 |
| C-H | CC[C]1C2C=CC=CC12 + [H] (hydrogen atom) | 4.550 |
| C-H | CCC1[C]2C=CC=CC21 + [H] (hydrogen atom) | 4.458 |
| C-H | [CH2]CC1C2C=CC=CC21 + [H] (hydrogen atom) | 4.402 |
| C-C | [CH2]C (ethyl radical) + [CH]1C2C=CC=CC12 | 4.259 |
| C-H | C[CH]C1C2C=CC=CC12 + [H] (hydrogen atom) | 4.178 |
| C-C | [CH3] (methyl radical) + [CH2]C1C2C=CC=CC12 | 3.734 |

### CC(C)(C)Cc1cccc(-c2ccc(F)cc2)c1

| bond | radicals formed | bond dissociation enthalpy (eV) |
| --- | --- | --- |
| C-F | CC(C)(C)Cc1cccc(-c2cc[c]cc2)c1 + [F] (fluorine atom) | 5.491 |
| C-C | CC(C)(C)Cc1c[c]ccc1 + Fc1cc[c]cc1 | 5.154 |
| C-H | CC(C)(C)Cc1cccc(-c2c[c]c(F)cc2)c1 + [H] (hydrogen atom) | 4.987 |
| C-H | CC(C)(C)Cc1cccc(-c2[c]cc(F)cc2)c1 + [H] (hydrogen atom) | 4.893 |
| C-H | CC(C)(C)Cc1cc[c]c(-c2ccc(F)cc2)c1 + [H] (hydrogen atom) | 4.888 |
| C-H | CC(C)(C)Cc1[c]ccc(-c2ccc(F)cc2)c1 + [H] (hydrogen atom) | 4.887 |
| C-H | CC(C)(C)Cc1c[c]cc(-c2ccc(F)cc2)c1 + [H] (hydrogen atom) | 4.877 |
| C-H | CC(C)(C)Cc1[c]c(-c2ccc(F)cc2)ccc1 + [H] (hydrogen atom) | 4.861 |
| C-C | [CH2]C(C)(C)C + Fc1ccc(-c2c[c]ccc2)cc1 | 4.507 |
| C-H | [CH2]C(C)(C)Cc1cccc(-c2ccc(F)cc2)c1 + [H] (hydrogen atom) | 4.434 |
| C-H | CC(C)(C)[CH]c1cccc(-c2ccc(F)cc2)c1 + [H] (hydrogen atom) | 3.968 |
| C-C | [CH3] (methyl radical) + C[C](C)Cc1cccc(-c2ccc(F)cc2)c1 | 3.784 |
| C-C | C[C](C)C (tert-butyl radical) + [CH2]c1cccc(-c2ccc(F)cc2)c1 | 3.272 |

### N#Cc1cccc2ccc(C(F)(F)F)cc12

| bond | radicals formed | bond dissociation enthalpy (eV) |
| --- | --- | --- |
| C-C | [C]#N + FC(F)(F)c1ccc2ccc[c]c2c1 | 5.797 |
| C-F | N#Cc1cccc2ccc([C](F)F)cc12 + [F] (fluorine atom) | 5.085 |
| C-H | N#Cc1cccc2ccc(C(F)(F)F)[c]c12 + [H] (hydrogen atom) | 5.023 |
| C-H | N#Cc1[c]ccc2ccc(C(F)(F)F)cc12 + [H] (hydrogen atom) | 4.977 |
| C-H | N#Cc1cccc2c[c]c(C(F)(F)F)cc12 + [H] (hydrogen atom) | 4.968 |
| C-H | N#Cc1cccc2[c]cc(C(F)(F)F)cc12 + [H] (hydrogen atom) | 4.945 |
| C-H | N#Cc1c[c]cc2ccc(C(F)(F)F)cc12 + [H] (hydrogen atom) | 4.932 |
| C-H | N#Cc1cc[c]c2ccc(C(F)(F)F)cc12 + [H] (hydrogen atom) | 4.930 |
| C-C | N#Cc1cccc2cc[c]cc12 + F[C](F)F | 4.770 |

### C#CC1CCC(OC(C)=O)CC1CC

| bond | radicals formed | bond dissociation enthalpy (eV) |
| --- | --- | --- |
| C-H | [C]#CC1CCC(OC(C)=O)CC1CC + [H] (hydrogen atom) | 5.763 |
| C-C | [C]#C + CCC1[CH]CCC(OC(C)=O)C1 | 5.419 |
| C-H | C#CC1CCC(OC(C)=O)CC1C[CH2] + [H] (hydrogen atom) | 4.397 |
| C-O | C#CC1CCC([O])CC1CC + C[C]=O (acetyl radical) | 4.371 |
| C-H | C#CC1C[CH]C(OC(C)=O)CC1CC + [H] (hydrogen atom) | 4.355 |
| C-H | C#CC1[CH]CC(OC(C)=O)CC1CC + [H] (hydrogen atom) | 4.353 |
| C-H | C#CC1CCC(OC(C)=O)[CH]C1CC + [H] (hydrogen atom) | 4.352 |
| C-H | C#CC1CC[C](OC(C)=O)CC1CC + [H] (hydrogen atom) | 4.312 |
| C-H | C#CC1CCC(OC(C)=O)CC1[CH]C + [H] (hydrogen atom) | 4.295 |
| C-H | C#CC1CCC(OC(C)=O)C[C]1CC + [H] (hydrogen atom) | 4.271 |
| C-H | C#CC1CCC(OC([CH2])=O)CC1CC + [H] (hydrogen atom) | 4.270 |
| C-C | C#CC1CCC(O[C]=O)CC1CC + [CH3] (methyl radical) | 4.050 |
| C-O | C#CC1CC[CH]CC1CC + CC([O])=O | 3.940 |
| C-C | C#CC1CCC(OC(C)=O)CC1[CH2] + [CH3] (methyl radical) | 3.894 |
| C-C | C#CC1[CH]CC(OC(C)=O)CC1 + [CH2]C (ethyl radical) | 3.870 |
| C-H | C#C[C]1CCC(OC(C)=O)CC1CC + [H] (hydrogen atom) | 3.811 |